Distorted molecules: calculated positions (Å) and forces (meV/Å, ±9); atoms in the order of the SMILES, hydrogens last

C[S@](=O)COC(=O)OC[C@@H]1CO1

Energy above the relaxed shape: 354 meV

C1: at (0.523, -1.554, 3.126); force (-152, -232, 1555)
S2: at (0.787, 0.162, 2.872); force (435, 1818, 1802)
O3: at (0.905, 0.826, 4.250); force (-77, -1034, -1808)
C4: at (-0.898, 0.599, 2.380); force (-465, -1289, 15)
O5: at (-1.242, -0.067, 1.176); force (260, 550, -1733)
C6: at (-0.854, 0.597, 0.029); force (552, 196, 899)
O7: at (-0.310, 1.691, 0.029); force (-978, -1688, -345)
O8: at (-1.134, -0.197, -1.027); force (-36, 632, 2045)
C9: at (-0.773, 0.381, -2.252); force (-205, -361, -2014)
C10: at (0.679, 0.216, -2.550); force (-860, -1032, -1385)
C11: at (1.140, -0.041, -3.928); force (-1697, 766, -333)
O12: at (1.049, -1.095, -3.031); force (381, -445, 972)
H13: at (1.447, -1.987, 3.496); force (120, 64, -87)
H14: at (0.218, -2.028, 2.236); force (-282, -499, -1214)
H15: at (-0.245, -1.684, 3.893); force (62, 75, -44)
H16: at (-1.607, 0.190, 3.111); force (374, 416, 60)
H17: at (-0.932, 1.659, 2.273); force (-43, 684, 82)
H18: at (-1.020, 1.433, -2.273); force (-214, 248, 61)
H19: at (-1.373, -0.175, -3.017); force (533, 548, 626)
H20: at (1.342, 0.664, -1.879); force (1050, 454, 985)
H21: at (0.359, -0.071, -4.702); force (543, 156, 125)
H22: at (2.099, 0.324, -4.204); force (700, -28, -265)

Nc1ccc([C@H]2C(=O)OC[C@@H]2CO)cc1

Energy above the relaxed shape: 2462 meV

N1: at (1.130, 4.099, 1.674); force (-346, 1052, -1652)
C2: at (0.633, 2.985, 0.948); force (400, -1607, 359)
C3: at (1.269, 2.503, -0.269); force (-5742, -1659, 4944)
C4: at (0.717, 1.308, -0.805); force (1543, 1981, 698)
C5: at (-0.189, 0.545, -0.214); force (-3686, 41, 3603)
C6: at (-0.734, -0.788, -0.756); force (983, 1028, 1808)
C7: at (-0.904, -0.759, -2.196); force (371, -213, -3947)
O8: at (-1.224, 0.145, -2.941); force (338, -1666, 1302)
O9: at (-0.495, -2.042, -2.736); force (-1311, 2639, -17)
C10: at (-0.134, -2.864, -1.686); force (531, -1301, 1760)
C11: at (0.222, -1.956, -0.498); force (2098, 2302, -2409)
C12: at (0.248, -2.516, 0.856); force (-4955, 2660, -63)
O13: at (-1.130, -3.002, 1.109); force (1451, 2057, -6286)
C14: at (-0.800, 1.101, 1.060); force (260, -4683, -3733)
C15: at (-0.408, 2.182, 1.654); force (2681, 4710, 180)
H16: at (1.528, 4.763, 0.956); force (-585, -624, 1567)
H17: at (0.375, 4.553, 2.227); force (969, -353, -763)
H18: at (1.957, 3.079, -0.678); force (3074, 2189, -2138)
H19: at (1.079, 1.026, -1.709); force (1155, -928, -2678)
H20: at (-1.686, -1.069, -0.342); force (-607, 227, 459)
H21: at (0.714, -3.463, -2.042); force (-315, -93, 323)
H22: at (-0.962, -3.497, -1.303); force (297, 58, -733)
H23: at (1.251, -1.445, -0.695); force (-1283, -1211, 292)
H24: at (0.464, -1.725, 1.558); force (436, -60, 370)
H25: at (0.854, -3.288, 0.827); force (3232, -3708, 639)
H26: at (-1.151, -3.225, 1.946); force (-384, -1821, 6474)
H27: at (-1.528, 0.471, 1.485); force (-951, -594, 569)
H28: at (-0.822, 2.573, 2.612); force (347, -424, -924)

COC(=O)C=[N+]=[N-]

Energy above the relaxed shape: 3909 meV

C1: at (-0.104, -1.755, -1.124); force (-4315, -3603, 3793)
O2: at (-0.745, -0.758, 0.055); force (5683, -2537, -5140)
C3: at (0.303, 0.178, -0.029); force (-4303, 5240, 3966)
O4: at (1.341, 0.599, -0.501); force (-1223, -3351, -640)
C5: at (-0.501, 1.221, 0.874); force (-1107, -3692, 815)
N6: at (0.201, 2.209, 1.119); force (5780, 9371, 1938)
N7: at (0.905, 3.203, 1.269); force (-3965, -5697, -936)
H8: at (-0.058, -1.219, -2.044); force (-393, 133, -510)
H9: at (-0.976, -2.789, -0.940); force (2826, 3397, -1321)
H10: at (0.850, -2.113, -0.747); force (-84, 273, -87)
H11: at (-1.230, 0.915, 1.718); force (1100, 467, -1879)

CC(C)(C)[C@H]1C(=O)NC(=O)[C@H]1C(F)(F)F

Energy above the relaxed shape: 1329 meV

C1: at (-2.398, -0.567, 0.135); force (-1435, 3068, -678)
C2: at (-1.104, 0.196, 0.459); force (1469, 71, -1573)
C3: at (-0.911, 0.222, 1.932); force (-173, 1044, 1134)
C4: at (-1.143, 1.659, -0.173); force (-101, -2309, -216)
C5: at (0.084, -0.665, -0.116); force (-1230, -4, -158)
C6: at (0.083, -0.846, -1.646); force (3008, -591, 1496)
O7: at (-0.711, -0.698, -2.498); force (-1385, 192, -975)
N8: at (1.437, -1.310, -1.901); force (-3301, -954, -5538)
C9: at (2.227, -1.305, -0.878); force (3960, -833, 1586)
O10: at (3.332, -1.821, -0.815); force (-665, 191, 111)
C11: at (1.599, -0.479, 0.191); force (-1622, -966, 1685)
C12: at (2.084, 0.877, 0.117); force (3640, 3942, -108)
F13: at (1.779, 1.507, -1.038); force (52, -572, 705)
F14: at (3.545, 0.911, 0.166); force (-3265, -237, 79)
F15: at (1.694, 1.725, 1.126); force (455, -1381, -1063)
H16: at (-2.567, -0.571, -0.982); force (155, -361, 1304)
H17: at (-2.415, -1.554, 0.580); force (-248, -57, 52)
H18: at (-3.225, 0.180, 0.565); force (1303, -2097, -695)
H19: at (-0.037, 0.814, 2.251); force (-300, -599, -93)
H20: at (-0.958, -0.755, 2.399); force (487, -358, -91)
H21: at (-1.770, 0.717, 2.351); force (-426, 474, 334)
H22: at (-0.285, 2.247, 0.131); force (-222, 121, -204)
H23: at (-1.265, 1.546, -1.261); force (616, 172, 276)
H24: at (-2.072, 2.087, 0.113); force (-632, 697, 706)
H25: at (-0.112, -1.672, 0.309); force (38, 249, -419)
H26: at (1.644, -1.749, -2.875); force (-205, 1087, 2659)
H27: at (1.854, -0.857, 1.187); force (27, 9, -314)